## Reaction energies, computed (gas phase, 298.15 K, from a machine-learned potential, ±0.5 kcal/mol)

reaction,ΔH (kcal/mol)
ketene (C=C=O) + CC[SiH3] = O=C=CC[SiH3] + methane (C),-1.1
O=C=CC([SiH3])Cl + hydrogen chloride (Cl) = O=C=CC[SiH3] + chlorine (ClCl),27.8
CC=C=O + C[SiH3] = O=C=CC[SiH3] + methane (C),0.2
acetylene (C#C) + CCC(=N)Br = C#CCC(=N)Br + methane (C),-3.6
C=CCC(=N)Br = C#CCC(=N)Br + hydrogen ([H][H]),42.3
C#CCC(N)Br = C#CCC(=N)Br + hydrogen ([H][H]),25.5
C#CC(Cl)C(=N)Br + hydrogen chloride (Cl) = C#CCC(=N)Br + chlorine (ClCl),23.2
ethylacetylene (C#CCC) + N=CBr = C#CCC(=N)Br + methane (C),-6.1
C#CCC(=N)Cl + hydrogen bromide (Br) = C#CCC(=N)Br + hydrogen chloride (Cl),-1.0
C=CCC(=N)CC = C#CCC(=N)CC + hydrogen ([H][H]),40.2
ethylacetylene (C#CCC) + CCC=N = C#CCC(=N)CC + methane (C),-6.8
C#CCC(N)CC = C#CCC(=N)CC + hydrogen ([H][H]),22.4
C#CCC(=N)C(C)Cl + hydrogen chloride (Cl) = C#CCC(=N)CC + chlorine (ClCl),30.0
C#CCC(=N)CCCl + hydrogen chloride (Cl) = C#CCC(=N)CC + chlorine (ClCl),28.5
C#CCC=N + propane (CCC) = C#CCC(=N)CC + methane (C),-7.1